Enthalpies of homolysis (calculated, gas phase, 298.15 K, machine-learned potential, ±0.5 kcal/mol):

FC=C([SiH3])C1CC1:

bond,radicals formed,enthalpy of homolysis (kcal/mol)
C-F,[F] + [CH]=C([SiH3])C1CC1,121.8
C-H,F[C]=C([SiH3])C1CC1 + [H],110.8
C-H,FC=C([SiH3])C1[CH]C1 + [H],108.6
C-C,FC=[C][SiH3] + [CH]1CC1,104.9
C-Si,FC=[C]C1CC1 + [SiH3],96.0
C-H,FC=C([SiH3])[C]1CC1 + [H],95.3
Si-H,FC=C([SiH2])C1CC1 + [H],90.5

C#CCC(=O)OCC(N)=O:

bond,radicals formed,enthalpy of homolysis (kcal/mol)
C-H,[C]#CCC(=O)OCC(N)=O + [H],133.9
C-C,[C]#C + [CH2]C(=O)OCC(N)=O,119.4
N-H,C#CCC(=O)OCC([NH])=O + [H],115.3
C-N,C#CCC(=O)OC[C]=O + [NH2],100.9
C-O,C#CC[C]=O + NC(=O)C[O],98.5
C-H,C#CCC(=O)O[CH]C(N)=O + [H],93.7
C-C,C#CCC(=O)O[CH2] + N[C]=O,86.7
C-O,C#CCC([O])=O + [CH2]C(N)=O,85.8
C-H,C#C[CH]C(=O)OCC(N)=O + [H],85.7
C-C,C#C[CH2] + NC(=O)CO[C]=O,81.1

CN(C)CCCc1ccccc1:

bond,radicals formed,enthalpy of homolysis (kcal/mol)
C-H,CN(C)CCCc1[c]cccc1 + [H],113.2
C-H,CN(C)CCCc1cc[c]cc1 + [H],112.8
C-H,CN(C)CCCc1c[c]ccc1 + [H],112.3
C-C,[CH2]CCN(C)C + [c]1ccccc1,103.8
C-H,CN(C)C[CH]Cc1ccccc1 + [H],98.9
C-H,CN(C)[CH]CCc1ccccc1 + [H],92.5
C-H,[CH2]N(C)CCCc1ccccc1 + [H],92.3
C-H,CN(C)CC[CH]c1ccccc1 + [H],90.2
C-C,[CH2]N(C)C + [CH2]Cc1ccccc1,82.5
C-N,C[N]C + [CH2]CCc1ccccc1,80.4
C-N,[CH3] + C[N]CCCc1ccccc1,78.2
C-C,[CH2]CN(C)C + [CH2]c1ccccc1,78.1

COc1ccc(C=CC(=O)OCN)cc1:

bond,radicals formed,enthalpy of homolysis (kcal/mol)
C-C,COc1cc[c]cc1 + [CH]=CC(=O)OCN,120.5
C-H,COc1[c]cc(C=CC(=O)OCN)cc1 + [H],112.8
C-H,COc1ccc(C=[C]C(=O)OCN)cc1 + [H],112.4
C-H,COc1c[c]c(C=CC(=O)OCN)cc1 + [H],112.3
C-C,[CH]=Cc1ccc(OC)cc1 + NCO[C]=O,105.7
C-H,COc1ccc([C]=CC(=O)OCN)cc1 + [H],105.6
N-H,COc1ccc(C=CC(=O)OC[NH])cc1 + [H],103.0
C-O,C[O] + NCOC(=O)C=Cc1cc[c]cc1,102.7
C-O,COc1ccc(C=C[C]=O)cc1 + NC[O],98.4
C-H,[CH2]Oc1ccc(C=CC(=O)OCN)cc1 + [H],97.9
C-H,COc1ccc(C=CC(=O)O[CH]N)cc1 + [H],96.6
C-N,[CH2]OC(=O)C=Cc1ccc(OC)cc1 + [NH2],89.8
C-O,COc1ccc(C=CC([O])=O)cc1 + [CH2]N,86.9
C-O,[CH3] + NCOC(=O)C=Cc1ccc([O])cc1,62.7

O=CN(Cc1ccccc1)CC1CC1:

bond,radicals formed,enthalpy of homolysis (kcal/mol)
C-H,O=CN(Cc1[c]cccc1)CC1CC1 + [H],113.1
C-H,O=CN(Cc1cc[c]cc1)CC1CC1 + [H],112.9
C-H,O=CN(Cc1c[c]ccc1)CC1CC1 + [H],112.6
C-H,O=CN(Cc1ccccc1)CC1[CH]C1 + [H],109.1
C-H,O=CN(C[C]1CC1)Cc1ccccc1 + [H],107.1
C-C,[CH2]N(C=O)CC1CC1 + [c]1ccccc1,96.4
C-N,[CH]=O + c1ccc(C[N]CC2CC2)cc1,95.2
C-H,O=[C]N(Cc1ccccc1)CC1CC1 + [H],94.2
C-C,[CH2]N(C=O)Cc1ccccc1 + [CH]1CC1,93.2
C-H,O=CN([CH]C1CC1)Cc1ccccc1 + [H],93.1
C-N,O=C[N]Cc1ccccc1 + [CH2]C1CC1,92.7
C-H,O=CN([CH]c1ccccc1)CC1CC1 + [H],85.8
C-N,O=C[N]CC1CC1 + [CH2]c1ccccc1,82.4

C#CN1CCC(OC)C1:

bond,radicals formed,enthalpy of homolysis (kcal/mol)
C-N,[C]#C + COC1CC[N]C1,113.1
C-H,[C]#CN1CCC(OC)C1 + [H],111.7
C-H,C#CN1C[CH]C(OC)C1 + [H],101.2
C-H,C#CN1CCC(O[CH2])C1 + [H],95.8
C-H,C#CN1CC[C](OC)C1 + [H],95.7
C-H,C#CN1[CH]CC(OC)C1 + [H],92.2
C-H,C#CN1[CH]C(OC)CC1 + [H],90.0
C-O,C#CN1C[CH]CC1 + C[O],84.9
C-O,C#CN1CCC([O])C1 + [CH3],83.8